**Vibrations, computed (isolated molecules, harmonic)**

CO[C@]12CCCC[C@@H](Oc3ncsn3)[C@@H]1CCCO2, C13H20N2O3S

Vibrational wavenumbers, cm⁻¹: 36, 42, 60, 102, 108, 162, 166, 186, 188, 194, 211, 260, 276, 289, 307, 338, 357, 373, 402, 427, 454, 492, 504, 543, 561, 586, 600, 635, 650, 713, 758, 766, 774, 834, 858, 860, 865, 873, 896, 908, 914, 943, 972, 981, 1010, 1020, 1041, 1059, 1068, 1084, 1100, 1103, 1133, 1148, 1159, 1169, 1187, 1199, 1215, 1222, 1239, 1253, 1257, 1264, 1301, 1310, 1316, 1328, 1344, 1354, 1370, 1373, 1381, 1392, 1396, 1404, 1410, 1416, 1420, 1471, 1473, 1486, 1489, 1492, 1498, 1501, 1510, 1511, 1513, 1528, 1550, 3025, 3027, 3028, 3034, 3035, 3041, 3050, 3055, 3058, 3074, 3084, 3086, 3095, 3096, 3099, 3104, 3110, 3124, 3142, 3232
Zero-point energy: 870.2 kJ/mol
Entropy at 298.15 K (vibrations below 60 cm^-1 counted as 60): 547.3 J/(mol K)
Rotational constants (GHz): 0.644, 0.213, 0.185

CO[C@]12CCCC[C@@]1(CN)C2, C9H17NO

Vibrational wavenumbers, cm⁻¹: 96, 98, 103, 131, 197, 219, 267, 290, 320, 338, 370, 397, 421, 476, 510, 537, 566, 684, 753, 824, 867, 872, 894, 908, 933, 952, 972, 992, 1018, 1037, 1069, 1071, 1096, 1114, 1159, 1171, 1185, 1202, 1205, 1230, 1248, 1277, 1292, 1318, 1335, 1373, 1380, 1393, 1398, 1403, 1436, 1474, 1480, 1491, 1498, 1499, 1503, 1508, 1513, 1520, 1656, 3011, 3020, 3022, 3023, 3024, 3031, 3063, 3065, 3074, 3081, 3083, 3092, 3124, 3137, 3216, 3497, 3585
Zero-point energy: 668.0 kJ/mol
Entropy at 298.15 K (vibrations below 60 cm^-1 counted as 60): 428.3 J/(mol K)
Rotational constants (GHz): 1.315, 1.150, 0.781

CO[C@]12CCCC[C@]1(O)[C@H]([C@@H](C)n1ncnn1)CSCC2, C14H24N4O2S

Vibrational wavenumbers, cm⁻¹: 51, 78, 100, 113, 116, 135, 157, 169, 188, 196, 223, 234, 239, 248, 262, 274, 276, 290, 313, 341, 350, 393, 397, 417, 446, 452, 468, 524, 554, 581, 606, 624, 632, 679, 697, 711, 714, 738, 762, 782, 800, 875, 885, 889, 891, 926, 947, 961, 982, 989, 1003, 1024, 1028, 1038, 1045, 1061, 1074, 1092, 1109, 1121, 1127, 1136, 1144, 1161, 1168, 1184, 1189, 1205, 1207, 1220, 1231, 1237, 1246, 1258, 1282, 1299, 1304, 1318, 1320, 1342, 1348, 1351, 1365, 1373, 1377, 1380, 1385, 1394, 1399, 1419, 1428, 1431, 1456, 1466, 1476, 1488, 1492, 1493, 1497, 1499, 1508, 1513, 1518, 1519, 1523, 3015, 3016, 3028, 3037, 3040, 3050, 3054, 3055, 3057, 3075, 3078, 3080, 3094, 3100, 3102, 3116, 3118, 3130, 3134, 3140, 3142, 3154, 3291, 3647
Zero-point energy: 1021.0 kJ/mol
Entropy at 298.15 K (vibrations below 60 cm^-1 counted as 60): 577.1 J/(mol K)
Rotational constants (GHz): 0.391, 0.296, 0.259

CO[C@]12CCCC[C@]1(O)[C@@H]([C@H](C)n1ncnn1)CSCC2, C14H24N4O2S

Vibrational wavenumbers, cm⁻¹: 22, 61, 79, 100, 112, 127, 134, 163, 178, 192, 210, 218, 236, 256, 268, 282, 292, 305, 317, 353, 363, 392, 398, 404, 440, 465, 491, 507, 534, 561, 574, 611, 632, 667, 690, 703, 714, 730, 768, 810, 819, 860, 874, 895, 905, 909, 930, 957, 964, 994, 1000, 1021, 1026, 1047, 1062, 1064, 1074, 1088, 1111, 1123, 1132, 1138, 1143, 1167, 1169, 1172, 1184, 1198, 1211, 1223, 1232, 1242, 1252, 1267, 1283, 1296, 1300, 1317, 1321, 1328, 1335, 1345, 1368, 1377, 1380, 1383, 1387, 1392, 1401, 1406, 1425, 1444, 1460, 1471, 1474, 1484, 1485, 1486, 1490, 1496, 1498, 1504, 1511, 1515, 1524, 3018, 3023, 3035, 3045, 3046, 3056, 3060, 3063, 3069, 3072, 3076, 3078, 3080, 3089, 3096, 3099, 3110, 3131, 3139, 3142, 3146, 3156, 3295, 3721
Zero-point energy: 1020.1 kJ/mol
Entropy at 298.15 K (vibrations below 60 cm^-1 counted as 60): 586.3 J/(mol K)
Rotational constants (GHz): 0.434, 0.242, 0.202

CO[C@]12CCCC[C@]1(O)[C@@H]([C@@H](C)n1ncnn1)CSCC2, C14H24N4O2S

Vibrational wavenumbers, cm⁻¹: 18, 53, 72, 82, 95, 100, 141, 162, 178, 200, 210, 217, 238, 259, 269, 281, 298, 316, 326, 335, 360, 367, 394, 405, 448, 455, 489, 503, 529, 536, 594, 608, 623, 673, 703, 713, 720, 737, 765, 807, 813, 870, 889, 892, 894, 911, 933, 939, 981, 993, 1006, 1022, 1033, 1037, 1062, 1070, 1074, 1092, 1109, 1128, 1137, 1141, 1146, 1157, 1163, 1168, 1182, 1187, 1198, 1217, 1226, 1228, 1244, 1252, 1288, 1306, 1314, 1315, 1324, 1335, 1352, 1362, 1368, 1379, 1383, 1389, 1392, 1401, 1408, 1414, 1417, 1423, 1469, 1472, 1473, 1478, 1481, 1489, 1494, 1499, 1507, 1508, 1514, 1518, 1518, 3012, 3030, 3034, 3043, 3044, 3049, 3056, 3060, 3072, 3073, 3077, 3080, 3087, 3094, 3101, 3113, 3117, 3128, 3134, 3135, 3138, 3147, 3293, 3668
Zero-point energy: 1019.5 kJ/mol
Entropy at 298.15 K (vibrations below 60 cm^-1 counted as 60): 591.1 J/(mol K)
Rotational constants (GHz): 0.387, 0.282, 0.222

CO[C@]12CCCC[C@@]1(O)[C@H]([C@H](C)n1ncnn1)CSCC2, C14H24N4O2S

Vibrational wavenumbers, cm⁻¹: 31, 39, 54, 81, 122, 142, 148, 167, 191, 196, 210, 218, 235, 248, 269, 277, 288, 292, 312, 316, 359, 368, 396, 411, 442, 462, 486, 508, 526, 547, 581, 595, 619, 656, 707, 712, 727, 769, 774, 792, 814, 865, 878, 894, 895, 904, 913, 968, 974, 993, 1008, 1016, 1023, 1036, 1040, 1066, 1079, 1085, 1100, 1108, 1128, 1135, 1147, 1165, 1168, 1184, 1193, 1204, 1209, 1216, 1227, 1233, 1247, 1256, 1279, 1294, 1311, 1317, 1321, 1333, 1354, 1366, 1370, 1378, 1381, 1384, 1392, 1394, 1401, 1408, 1422, 1424, 1459, 1468, 1473, 1482, 1488, 1489, 1492, 1497, 1502, 1506, 1510, 1511, 1525, 3020, 3024, 3027, 3039, 3043, 3047, 3048, 3059, 3063, 3069, 3080, 3085, 3089, 3091, 3094, 3100, 3118, 3132, 3133, 3134, 3148, 3173, 3292, 3752
Zero-point energy: 1019.4 kJ/mol
Entropy at 298.15 K (vibrations below 60 cm^-1 counted as 60): 589.7 J/(mol K)
Rotational constants (GHz): 0.469, 0.219, 0.189